## Calculated tautomers (gas phase, 298.15 K, machine-learned potential, ±1.7 kJ/mol)

tautomer A,tautomer B,ΔH (A to B) (kJ/mol),ΔG (A to B) (kJ/mol)
NC(N)C(=O)NCCO,NC(N)C(O)=NCCO,49.1,48.6
NC(N)C(=O)NCCO,NC(N)=C(O)NCCO,95.0,96.3
NC(N)C(=O)NCCO,N=C(N)C(O)NCCO,57.8,55.8